Computed positions (Å), relaxed molecules. Atoms in the order of the SMILES, hydrogens last

C#CCCNC(=O)[C@H](N)Br

Angles: C1–C2–C3 177°, C2–C3–C4 111°, C3–C4–N5 112°, C4–N5–C6 120°, N5–C6–O7 124°, N5–C6–C8 115°, O7–C6–C8 121°, C6–C8–N9 110°, C6–C8–Br10 103°, N9–C8–Br10 115°

atom	x (Å)	y (Å)	z (Å)
C1	-1.668	-2.507	-1.648
C2	-1.892	-1.403	-1.221
C3	-2.120	-0.080	-0.643
C4	-1.583	-0.001	0.787
N5	-0.151	-0.215	0.846
C6	0.692	0.813	0.592
O7	0.349	1.977	0.513
C8	2.153	0.426	0.433
N9	2.969	1.509	0.720
Br10	2.252	-0.252	-1.501
H11	-1.481	-3.472	-2.049
H12	-1.626	0.679	-1.250
H13	-3.188	0.142	-0.640
H14	-1.780	0.987	1.197
H15	-2.067	-0.747	1.413
H16	0.184	-1.142	0.639
H17	2.432	-0.471	0.973
H18	3.938	1.381	0.478
H19	2.586	2.373	0.361

CC(=O)OCC(=S)CCl

Angles: C1–C2–O3 126°, C1–C2–O4 111°, O3–C2–O4 123°, C2–O4–C5 114°, O4–C5–C6 113°, C5–C6–S7 124°, C5–C6–C8 115°, S7–C6–C8 121°, C6–C8–Cl9 112°

atom	x (Å)	y (Å)	z (Å)
C1	-2.419	1.560	0.735
C2	-1.001	1.110	0.591
O3	-0.059	1.806	0.317
O4	-0.894	-0.224	0.801
C5	0.400	-0.749	0.577
C6	0.757	-0.859	-0.884
S7	-0.292	-0.669	-2.095
C8	2.213	-1.098	-1.164
Cl9	2.909	-2.374	-0.118
H10	-3.003	1.124	-0.074
H11	-2.464	2.641	0.684
H12	-2.835	1.203	1.674
H13	0.401	-1.744	1.016
H14	1.154	-0.145	1.083
H15	2.768	-0.186	-0.949
H16	2.363	-1.394	-2.195